Calculated electron affinities of radicals (gas phase, 298.15 K, ±1.9 kJ/mol)

radical,anion,electron affinity (kJ/mol)
COCC(C)(C)[NH],COCC(C)(C)[NH-],96
CSC(C)(C)[CH]C(C)=O,CSC(C)(C)[CH-]C(C)=O,199
[CH2]C(=O)CC(C)(C)SC,[CH2-]C(=O)CC(C)(C)SC,200
COCC(C)(C)[S],COCC(C)(C)[S-],217